# Enthalpies of isomers (calculated, gas phase, 298.15 K)

## C13H14O3 (±0.3 kcal/mol)

isomer: relative enthalpy (kcal/mol)
O=C(O)C/C=C\C(=O)CCc1ccccc1: 0.0
O=C(O)C/C=C/C(=O)CCc1ccccc1: 0.5

## C11H13F (±0.5 kcal/mol)

CCC/C=C/c1ccc(F)cc1: 0.6
CC/C=C(/C)c1ccc(F)cc1: 0.0

## C12H12O3 (±0.7 kcal/mol)

COC(=O)/C=C/c1cccc([C@@H]2CO2)c1: 38.9
C=CCC(=O)c1cccc(OC(C)=O)c1: 15.4
C=Cc1cccc(C(=O)COC(C)=O)c1: 12.4
CC#CCOC(=O)COc1ccccc1: 53.1
CC(=O)[C@@H](O)/C=C/C(=O)c1ccccc1: 20.5
COC(=O)CC=C=COc1ccccc1: 54.1
CC(=O)Cc1cccc(/C=C/C(=O)O)c1: 0.0
C#Cc1cc(C(=O)OC)ccc1CCO: 39.8
O=C(O)CC(=O)/C=C/Cc1ccccc1: 5.4
C=CC(=O)/C=C/[C@@H](O)Oc1ccccc1: 42.6
O=C(O)C/C=C/C(=O)Cc1ccccc1: 5.5
CC(=O)O[C@H]1C=C[C@@H](c2ccco2)C=C1: 34.7

## C12H16BrN3O2S (±0.8 kcal/mol)

O=S(=O)(Nc1ccccc1)[C@@H]1NN[C@@]2(Br)CCC[C@@H]12: 13.9
CC(=O)[C@@H]1CCCC[C@@H](C(=O)Nc2snnc2Br)C1: 0.0

## C9H13NO (±0.2 kcal/mol)

NC(=O)[C@@H]1C[C@H]1/C=C\C1CC1: 0.0
NC(=O)[C@@H]1C[C@@H]1/C=C/C1CC1: 1.3
NC(=O)[C@@H]1C[C@@H]1/C=C\C1CC1: 1.6
NC(=O)[C@@H]1C[C@H]1/C=C/C1CC1: 0.1

## C13H17N3O3 (±0.3 kcal/mol)

C#Cc1ocnc1CN[C@@H]1CNC[C@@H](O)[C@@H]1C(C)=O: 6.3
C#Cc1ocnc1CN[C@@H]1CNC[C@@H](O)[C@H]1C(C)=O: 1.9
C#Cc1ocnc1CN[C@@H]1CNC[C@H](O)[C@H]1C(C)=O: 2.1
C#Cc1ocnc1CN[C@@H]1CNC[C@H](O)[C@@H]1C(C)=O: 0.0

## C3H6ClNO3S (±0.19 kcal/mol)

C[S@@](=O)N[C@H](Cl)C(=O)O: 0.2
C[S@@](=O)N[C@@H](Cl)C(=O)O: 0.0

## C11H16O3S (±0.7 kcal/mol)

CO[C@@](O)(Cc1ccccc1)C[S@](C)=O: 31.0
C[C@@H]1CC[C@@H]2SC[C@@H](C=O)C[C@]12C(=O)O: 0.0
C[C@@H](CCCO)OC(=O)Cc1cccs1: 11.6
COc1ccc(C[C@@H](O)[C@H](O)SC)cc1: 25.1
CO[C@@](O)(Cc1ccc(C)cc1)[S@@](C)=O: 31.2
CC(C)c1cc(CO)cc(S(C)(=O)=O)c1: 19.9
C#C[C@@]1(OC)CC[C@H](C(=O)OC)CSC1: 62.7
C#C[C@@H]1CC[C@H](C(C)=O)C[C@H]1S(C)(=O)=O: 52.1
CC(C)c1cccc(OCS(C)(=O)=O)c1: 27.9
O=C[C@@]1(O[C@H]2C[C@@H]2O)CS[C@@H]2CCC[C@@H]21: 52.8
COc1ccc([C@@H](O)[C@@H](O)CSC)cc1: 25.1
COc1ccc(C[C@@H](CO)[S@@](C)=O)cc1: 39.7